**Torsional energies (calculated, gas phase, the rest relaxed at each angle, atoms numbered as in the SMILES, hydrogens last, ±0.004 eV)**

C[C@H]1C=C[C@@H](C(N)=O)C=C1:

C4-C5-C6-N7 angle (degrees)  relative energy (eV)
0                            0.030
30                           0.000
60                           0.021
90                           0.002
120                          0.019
150                          0.078
180                          0.116
210                          0.101
240                          0.098
270                          0.101
300                          0.112
330                          0.092

O=c1ccoc(Oc2ccccc2)c1:

O5-C6-O7-C8 angle (degrees)  relative energy (eV)
0                            0.098
30                           0.069
60                           0.053
90                           0.087
120                          0.094
150                          0.037
180                          0.000
210                          0.037
240                          0.094
270                          0.087
300                          0.053
330                          0.069